Effects of one substituent (computed, isolated molecules, 298.15 K, ±0.03 eV):

Bond dissociation enthalpy:

substituent	molecule	product	bond dissociation enthalpy (eV)
difluoromethyl	O=C(O)C(CC(F)F)c1ccc([N+](=O)[O-])cc1	O=[C]C(CC(F)F)c1ccc([N+](=O)[O-])cc1 + [OH]	4.784
ethynyl	C#CCC(C(=O)O)c1ccc([N+](=O)[O-])cc1	C#CCC([C]=O)c1ccc([N+](=O)[O-])cc1 + [OH]	4.763
H	CC(C(=O)O)c1ccc([N+](=O)[O-])cc1	CC([C]=O)c1ccc([N+](=O)[O-])cc1 + [OH]	4.760
cyclopropyl	O=C(O)C(CC1CC1)c1ccc([N+](=O)[O-])cc1	O=[C]C(CC1CC1)c1ccc([N+](=O)[O-])cc1 + [OH]	4.749
carboxymethyl	O=C(O)CCC(C(=O)O)c1ccc([N+](=O)[O-])cc1	O=[C]C(CCC(=O)O)c1ccc([N+](=O)[O-])cc1 + [OH]	4.738
allyl	C=CCCC(C(=O)O)c1ccc([N+](=O)[O-])cc1	C=CCCC([C]=O)c1ccc([N+](=O)[O-])cc1 + [OH]	4.753

substituent	molecule	product	bond dissociation enthalpy (eV)
trifluoromethyl	Nc1ccc2c(C(F)(F)F)c[nH]c2c1	Nc1[c]c2[nH]cc(C(F)(F)F)c2cc1 + [H]	4.972
aminomethyl	NCc1c[nH]c2cc(N)ccc12	NCc1c[nH]c2[c]c(N)ccc12 + [H]	4.951
acetamido	CC(=O)Nc1c[nH]c2cc(N)ccc12	CC(=O)Nc1c[nH]c2[c]c(N)ccc12 + [H]	4.963
methoxy	COc1c[nH]c2cc(N)ccc12	COc1c[nH]c2[c]c(N)ccc12 + [H]	4.961
H	Nc1ccc2cc[nH]c2c1	Nc1[c]c2[nH]ccc2cc1 + [H]	4.955
chloro	Nc1ccc2c(Cl)c[nH]c2c1	Nc1[c]c2[nH]cc(Cl)c2cc1 + [H]	4.966
amino	Nc1ccc2c(N)c[nH]c2c1	Nc1[c]c2[nH]cc(N)c2cc1 + [H]	4.954
methylthio	CSc1c[nH]c2cc(N)ccc12	CSc1c[nH]c2[c]c(N)ccc12 + [H]	4.955

Hydrolysis of the C(=O)-O bond with O:

substituent	molecule	product	reaction enthalpy (eV)
dimethylamino	CN(C)C(N)C(=O)OCF	CN(C)C(N)C(=O)O + OCF	0.006
carboxy	NC(C(=O)O)C(=O)OCF	NC(C(=O)O)C(=O)O + OCF	-0.136
mercapto	NC(S)C(=O)OCF	NC(S)C(=O)O + OCF	-0.013
aminomethyl	NCC(N)C(=O)OCF	NCC(N)C(=O)O + OCF	-0.097
isopropyl	CC(C)C(N)C(=O)OCF	CC(C)C(N)C(=O)O + OCF	-0.028
acetyl	CC(=O)C(N)C(=O)OCF	CC(=O)C(N)C(=O)O + OCF	-0.153
bromo	NC(Br)C(=O)OCF	NC(Br)C(=O)O + OCF	-0.008
trifluoromethyl	NC(C(=O)OCF)C(F)(F)F	NC(C(=O)O)C(F)(F)F + OCF	-0.025